Isomers (calculated, isolated molecules, 298.15 K)

C11H16O (±0.5 kcal/mol):

| isomer | relative enthalpy (kcal/mol) |
| --- | --- |
| CCCOCc1ccc(C)cc1 | 0.0 |
| CC(C)COCc1ccccc1 | 0.7 |
| C=C[C@H]1CC[C@H](C2CCC2)C1=O | 23.2 |
| O=C1[C@H](C2CC2)CC[C@H]1C1CC1 | 32.4 |

C6H12O2S (±0.19 kcal/mol):

| isomer | relative enthalpy (kcal/mol) |
| --- | --- |
| COC/C=C\[C@H](O)SC | 0.0 |
| COC/C=C/[C@H](O)SC | 0.0 |

C9H13NO (±0.2 kcal/mol):

| isomer | relative enthalpy (kcal/mol) |
| --- | --- |
| C/C(=C\c1ccco1)N(C)C | 0.0 |
| C/C(=C/c1ccco1)N(C)C | 1.9 |

C9H17NO2 (±0.2 kcal/mol):

| isomer | relative enthalpy (kcal/mol) |
| --- | --- |
| CC[C@H]1CCC[C@@H](OC(C)=O)N1 | 0.0 |
| CC[C@H]1CCC[C@H](OC(C)=O)N1 | 3.5 |

C9H15FO (±0.5 kcal/mol):

| isomer | relative enthalpy (kcal/mol) |
| --- | --- |
| CC(C)[C@H]1CCC(=O)[C@H](F)C1 | 0.0 |
| C=C[C@H]1CCC[C@](O)(F)CC1 | 6.6 |
| O=C[C@H]1CCCCCC[C@@H]1F | 12.6 |
| CC(C)(C)C/C=C/C(=O)CF | 16.0 |
| C=C[C@H](CO)C[C@H](C=C)CF | 36.1 |

C13H13NO (±0.2 kcal/mol):

| isomer | relative enthalpy (kcal/mol) |
| --- | --- |
| N#Cc1ccc([C@H]2CC[C@@H](C=O)C2)cc1 | 0.0 |
| N#Cc1ccc([C@H]2CC[C@H](C=O)C2)cc1 | 1.1 |

C11H13NO (±0.6 kcal/mol):

| isomer | relative enthalpy (kcal/mol) |
| --- | --- |
| CC(=O)N/C=C/c1ccc(C)cc1 | 0.0 |
| CC(=O)N/C=C\Cc1ccccc1 | 4.0 |
| CC(=O)/C=N/Cc1ccc(C)cc1 | 18.0 |
| C=C[C@H](N)O/C=C\c1ccccc1 | 36.7 |
| C=CCO/C=C/c1ccc(N)cc1 | 38.9 |
| C=CO[C@H](C=C)c1ccc(N)cc1 | 39.2 |
| C=C[C@H](C)O/C=C\c1ccncc1 | 40.7 |
| C=C[C@H](O/C=C\N)c1ccccc1 | 42.3 |

C11H12BrNO (±0.6 kcal/mol):

| isomer | relative enthalpy (kcal/mol) |
| --- | --- |
| CC(=O)Nc1cccc(/C=C/CBr)c1 | 0.0 |
| CC(=O)NC/C=C/c1cccc(Br)c1 | 3.5 |
| O=C(NCBr)c1cccc(C2CC2)c1 | 10.7 |
| O=C(CBr)Nc1cccc(C2CC2)c1 | 10.8 |
| O=C(CC1CC1)Nc1cccc(Br)c1 | 12.3 |
| O=C(NCC1CC1)c1cccc(Br)c1 | 13.7 |